Proton affinities (calculated, isolated molecules, 298.15 K, from a machine-learned potential, ±0.6 kcal/mol)

CSc1occc1Br

| ion formed | atom | proton affinity (kcal/mol) |
| --- | --- | --- |
| C[SH+]c1occc1Br | S | 195.3 |

CSc1onc(F)c1C#Cc1ncnc(C)n1

| ion formed | atom | proton affinity (kcal/mol) |
| --- | --- | --- |
| CSc1onc(F)c1C#Cc1nc[nH+]c(C)n1 | N | 216.5 |
| CSc1onc(F)c1C#Cc1ncnc(C)[nH+]1 | N | 216.5 |
| CSc1onc(F)c1C#Cc1nc(C)nc[nH+]1 | N | 216.3 |
| CSc1o[nH+]c(F)c1C#Cc1ncnc(C)n1 | N | 201.3 |
| C[SH+]c1onc(F)c1C#Cc1ncnc(C)n1 | S | 181.0 |

CSc1sc(C(F)(F)F)c(C(=O)C2CCCC2)c1C(C)=O

| ion formed | atom | proton affinity (kcal/mol) |
| --- | --- | --- |
| CSc1sc(C(F)(F)F)c(C(=O)C2CCCC2)c1C(C)=[OH+] | O | 218.8 |

CSc1snnc1C

| ion formed | atom | proton affinity (kcal/mol) |
| --- | --- | --- |
| CSc1sn[nH+]c1C | N | 216.4 |
| CSc1s[nH+]nc1C | N | 213.2 |
| C[SH+]c1snnc1C | S | 184.9 |